## Isomers of C15H17N5O3S (computed, isolated molecules, 298.15 K, from a machine-learned potential, ±1 kcal/mol)

isomer,enthalpy above the lowest of these (kcal/mol)
C[C@@H](CC(=O)c1ccncn1)[C@H](/N=N/c1ccccc1)S(N)(=O)=O,0.0
C=C[C@@H](C)Oc1cc(C#N)c(CO)c(Sc2[nH]nnc2[C@@H](N)O)c1,15.0
CS/C(=C\NO)c1nccc2c(/C(C)=N/O)nc(NC(C)=O)cc12,28.8
C#Cc1cccnc1[C@@H](N1CNC[C@@H]1NC)S(=O)(=O)c1ncco1,59.2